Calculated geometry and vibrations of NC[C@H](N)n1cc(COc2ccccc2CC(N)=O)cn1, C14H19N5O2 (isolated molecules, Å, at the energy minimum)

Harmonic vibrations (cm^-1): 23, 39, 58, 65, 83, 107, 111, 119, 135, 147, 172, 203, 239, 282, 306, 312, 333, 338, 370, 378, 417, 456, 467, 476, 487, 518, 533, 539, 561, 589, 599, 620, 659, 664, 684, 740, 750, 753, 778, 785, 821, 835, 854, 874, 877, 889, 892, 908, 940, 962, 986, 994, 996, 1008, 1011, 1044, 1064, 1086, 1120, 1129, 1141, 1173, 1175, 1198, 1201, 1215, 1224, 1235, 1252, 1286, 1293, 1308, 1330, 1336, 1360, 1372, 1382, 1409, 1414, 1422, 1441, 1444, 1462, 1475, 1488, 1498, 1506, 1530, 1605, 1628, 1630, 1646, 1650, 1664, 1740, 3016, 3062, 3063, 3068, 3103, 3126, 3141, 3172, 3187, 3200, 3210, 3234, 3256, 3473, 3515, 3577, 3591, 3610, 3702
Zero-point energy: 9.089 eV
Entropy at 298.15 K (vibrations below 60 cm^-1 counted as 60): 592.0 J/(mol K)
Rotational constants (GHz): 0.589, 0.210, 0.194

40
C14H19N5O2
H 2.056 2.385 2.858
H 3.056 -0.911 -0.442
H -4.023 0.053 -0.860
H 2.189 -2.545 2.721
H 0.022 -1.331 1.195
H 1.945 2.901 -0.689
C 1.472 2.320 0.099
O 2.458 1.336 0.451
O 1.093 -1.925 -1.693
N -1.288 0.650 -1.603
H -1.443 0.308 -3.601
H -2.474 -1.900 -2.031
C 1.108 -1.704 -0.492
H -0.856 -1.802 -2.499
C 2.149 -1.463 2.754
N -0.009 -1.724 0.272
C -3.422 0.301 -2.785
C -1.947 -0.079 -2.715
C 0.206 1.700 -0.376
C 1.952 -0.815 3.968
H 0.588 1.054 -2.491
C 2.286 -0.751 1.562
C 2.241 0.647 1.615
N -1.892 0.837 -0.412
H -1.229 1.755 1.345
C -0.988 1.475 0.331
C -0.038 1.147 -1.620
H -3.782 -0.031 -3.757
C 2.058 1.304 2.829
H -3.500 1.392 -2.743
C 2.421 -1.462 0.245
H 2.870 -2.444 0.397
H 1.842 -1.388 4.877
N -4.190 -0.388 -1.755
H -0.896 -1.717 -0.203
N -1.807 -1.497 -2.674
H 1.763 1.092 4.938
H -5.177 -0.338 -1.961
H 1.281 2.983 0.943
C 1.904 0.574 4.000